Effects of one substituent, calculated (isolated molecules, 298.15 K, ±2 kJ/mol):

Bond dissociation enthalpy

substituent,molecule,product,bond dissociation enthalpy (kJ/mol)
H,CC(=O)C[Si](C)(C)C,C[C]=O + [CH2][Si](C)(C)C,352.7
ethyl,CCCC(=O)C[Si](C)(C)C,CCC[C]=O + [CH2][Si](C)(C)C,355.7
2-thienyl,C[Si](C)(C)CC(=O)Cc1cccs1,[CH2][Si](C)(C)C + O=[C]Cc1cccs1,359.8
methoxycarbonyl,COC(=O)CC(=O)C[Si](C)(C)C,COC(=O)C[C]=O + [CH2][Si](C)(C)C,361.0
hydroxymethyl,C[Si](C)(C)CC(=O)CCO,[CH2][Si](C)(C)C + O=[C]CCO,361.3
cyanomethyl,C[Si](C)(C)CC(=O)CCC#N,[CH2][Si](C)(C)C + N#CCC[C]=O,364.4
carbamoyl,C[Si](C)(C)CC(=O)CC(N)=O,[CH2][Si](C)(C)C + NC(=O)C[C]=O,366.7

substituent,molecule,product,bond dissociation enthalpy (kJ/mol)
4-chlorophenyl,O=C(CC(O)c1ccc(Cl)cc1)C[N+](=O)[O-],[CH2]C(=O)C[N+](=O)[O-] + O[CH]c1ccc(Cl)cc1,292.2
chloromethyl,O=C(CC(O)CCl)C[N+](=O)[O-],[CH2]C(=O)C[N+](=O)[O-] + O[CH]CCl,334.9
methylsulfonyl,CS(=O)(=O)C(O)CC(=O)C[N+](=O)[O-],CS(=O)(=O)[CH]O + [CH2]C(=O)C[N+](=O)[O-],338.2
hydroxymethyl,O=C(CC(O)CO)C[N+](=O)[O-],[CH2]C(=O)C[N+](=O)[O-] + O[CH]CO,341.6
H,O=C(CCO)C[N+](=O)[O-],[CH2]C(=O)C[N+](=O)[O-] + [CH2]O,344.2
methyl,CC(O)CC(=O)C[N+](=O)[O-],C[CH]O + [CH2]C(=O)C[N+](=O)[O-],344.5

Proton affinity

substituent,molecule,product,proton affinity (kJ/mol)
silyl,CS(=O)c1ncccc1[SiH3],CS(=O)c1[nH+]cccc1[SiH3],922.1
H,CS(=O)c1ccccn1 (2-methylsulfinylpyridine),CS(=O)c1cccc[nH+]1,925.1
fluoro,CS(=O)c1ncccc1F,CS(=O)c1[nH+]cccc1F,929.3
ethynyl,C#Cc1cccnc1S(C)=O,C#Cc1ccc[nH+]c1S(C)=O,949.3
vinyl,C=Cc1cccnc1S(C)=O,C=Cc1ccc[nH+]c1S(C)=O,951.4
2-thienyl,CS(=O)c1ncccc1-c1cccs1,CS(=O)c1[nH+]cccc1-c1cccs1,961.4